Tautomeric equilibria (computed, gas phase, 298.15 K, ±0.3 to 0.7 kcal/mol):

tautomer A	tautomer B	ΔH (A to B) (kcal/mol)	ΔG (A to B) (kcal/mol)	B at equilibrium (%)
CCOC(O)C(=O)OC	CCOC(=O)C(O)OC	0.1	0.2	41
CCOC(O)=C(O)OC	CCOC(=O)C(O)OC	-31.3	-30.4	>99
C=C(O)NCOC(=O)c1cccc(C(C)C)c1	CC(=O)NCOC(=O)c1cccc(C(C)C)c1	-25.4	-25.9	>99
CC(O)=NCOC(=O)c1cccc(C(C)C)c1	CC(=O)NCOC(=O)c1cccc(C(C)C)c1	-13.0	-14.1	>99
C#CCC=CC=C(N)O	C#CCC=CCC(N)=O	-18.5	-18.7	>99
C#CCC=CCC(=N)O	C#CCC=CCC(N)=O	-11.1	-11.6	>99
COC(O)=CC(C)SC	COC(=O)CC(C)SC	-23.1	-24.0	>99
OCCOC(O)=C(O)S	O=C(OCCO)C(O)S	-24.9	-24.4	>99
O=C(S)C(O)OCCO	O=C(OCCO)C(O)S	-7.6	-7.3	>99
OCCOC(O)C(O)=S	O=C(OCCO)C(O)S	-11.5	-11.6	>99
CC(C)(C)C1CCC=C1O	CC(C)(C)C1CCCC1=O	-12.3	-12.4	>99
CC(C)(C)C1=C(O)CCC1	CC(C)(C)C1CCCC1=O	-12.0	-12.1	>99
N#CCNC(=N)O	N#CCNC(N)=O	-15.8	-15.9	>99
N#CCN=C(N)O	N#CCNC(N)=O	-12.0	-12.5	>99
CSC1=NN=C(O)C1	CSc1cc(O)n[nH]1	-10.0	-10.2	>99
CSc1cc(=O)[nH][nH]1	CSc1cc(O)n[nH]1	-5.6	-5.7	>99
CSc1cc(O)[nH]n1	CSc1cc(O)n[nH]1	-2.1	-1.9	96
CSC1=NNC(=O)C1	CSc1cc(O)n[nH]1	3.0	3.3	<1